A distorted molecule, computed positions (pm), displacements from the relaxed shape (pm), forces (nN, ±0.014) and work on the way back, half of force times distance (zJ). Atoms in the order of the SMILES, hydrogens last

**CC#CCOC(=O)/C=C/P(C)C**

atom x y z dx dy dz Fx Fy Fz work
C1 97.8 -359.1 508.1 2.5 -1.2 1.4 -3.072 0.167 0.013 4
C2 21.9 -288.9 404.3 0.4 -1.1 2.0 -1.189 1.513 -2.296 3
C3 -37.9 -228.7 316.0 1.1 0.7 0.1 0.853 -1.333 1.715 0
C4 -118.1 -160.0 214.2 -3.3 -0.5 0.9 3.709 -1.783 -1.642 6
O5 -23.3 -93.6 122.9 -1.5 1.8 -1.3 0.555 -1.224 1.797 3
C6 -81.3 -23.6 26.6 -1.0 1.4 0.9 2.536 -0.298 -0.495 2
O7 -199.1 -17.7 15.6 0.7 -2.2 3.3 -3.140 0.847 -0.912 4
C8 22.2 37.7 -63.3 0.1 0.1 -2.0 0.464 -1.449 2.489 3
C9 -16.2 113.1 -163.2 -2.2 -0.8 1.7 5.162 1.268 -1.982 8
P10 107.7 195.2 -276.8 0.0 1.2 -3.1 -0.597 -0.408 1.876 3
C11 33.8 147.2 -435.2 -1.0 1.9 0.2 -1.579 0.556 2.058 -2
C12 44.8 368.7 -261.9 3.2 3.2 2.6 -2.577 -2.258 -3.984 13
H13 72.8 -313.5 603.6 -0.3 2.4 -0.9 0.122 -0.286 0.243 0
H14 66.8 -463.9 508.2 -2.7 -0.3 0.4 0.490 0.199 0.242 1
H15 200.6 -348.0 491.2 -1.9 1.2 1.8 2.287 -0.101 -0.362 3
H16 -177.6 -86.9 255.4 2.5 -2.9 -1.3 -2.278 2.501 1.511 7
H17 -178.4 -228.1 155.9 -1.6 0.3 -0.2 -0.209 -0.288 -0.086 0
H18 127.0 17.7 -37.9 1.2 -1.2 -1.0 -0.749 0.181 -0.281 0
H19 -115.2 127.6 -180.9 5.1 -0.6 2.2 -4.602 0.665 -0.728 13
H20 50.9 45.3 -451.8 -0.1 6.3 0.4 0.460 -2.448 -0.367 8
H21 81.4 201.1 -510.1 -3.7 0.8 4.6 1.244 1.649 -2.417 7
H22 -72.9 165.0 -437.7 -0.8 -1.3 2.2 -0.464 0.238 -0.102 0
H23 93.6 424.8 -340.9 1.7 -1.8 -1.4 0.310 0.547 0.311 0
H24 -65.6 371.1 -285.1 0.3 2.4 -2.7 1.585 0.068 0.668 1
H25 63.9 404.0 -166.5 1.0 -3.6 0.0 0.676 1.480 2.725 2

Sum of the work: 89 zJ. Energy above the relaxed shape: 87 zJ